**Calculated tautomeric equilibria (gas phase, 298.15 K, ±0.014 to 0.03 eV)**

tautomer A                       tautomer B                       ΔH (A to B) (eV)  ΔG (A to B) (eV)
CSCSCC=O                         CSCSC=CO                         0.175             0.178
C=CCNC=CC(C)(C)C                 C=CCN=CCC(C)(C)C                 -0.188            -0.184
CN(C)c1ncc(C(N)=O)cc1S(N)(=O)=O  CN(C)c1ncc(C(=N)O)cc1S(N)(=O)=O  0.458             0.494
CS(=O)(=O)C1CC(=O)N(O)C1         CS(=O)(=O)C1C=C(O)N(O)C1         0.810             0.813
C=Cc1cccc(NC(=O)CF)c1            C=Cc1cccc(N=C(O)CF)c1            0.660             0.648
C=Cc1cccc(NC(=O)CF)c1            C=Cc1cccc(NC(O)=CF)c1            1.210             1.206
CC(=O)NCN=C=N                    CC(O)=NCN=C=N                    0.542             0.569
CC(=O)NCN=C=N                    C=C(O)NCN=C=N                    1.012             1.048
CS(=O)(=O)CNC(=O)c1cccc(C=O)c1   CS(=O)(=O)CN=C(O)c1cccc(C=O)c1   0.426             0.453
COC(=O)c1cccc(NCC(C)=O)c1        COC(=O)c1cccc(N=CC(C)O)c1        0.373             0.404
COC(=O)c1cccc(NCC(C)=O)c1        C=C(O)CNc1cccc(C(=O)OC)c1        0.543             0.592
COC(=O)c1cccc(NCC(C)=O)c1        COC(=O)c1cccc(NC=C(C)O)c1        0.337             0.369
COC1CCC(=O)C(N)C1                COC1CCC(O)=C(N)C1                0.269             0.277
COC1CCC(=O)C(N)C1                COC1CC=C(O)C(N)C1                0.397             0.423
COC1CCC(=O)C(N)C1                COC1CCC(O)C(=N)C1                0.183             0.212
COC1CCC(=O)C(N)C1                COC1C=C(N)C(O)CC1                0.393             0.415
CSc1coc(O)n1                     CSc1coc(=O)[nH]1                 -0.420            -0.432
O=CC(C[N+](=O)[O-])C1CCC1        O=[N+]([O-])CC(=CO)C1CCC1        0.236             0.268
O=CC(C[N+](=O)[O-])C1CCC1        O=CC(C=[N+]([O-])O)C1CCC1        0.531             0.515
O=CC(C[N+](=O)[O-])C1CCC1        [O-][N+](O)=CC(=CO)C1CCC1        0.486             0.525